Enthalpies of isomers of C6H11BO3, computed (isolated molecules, 298.15 K, from a machine-learned potential, ±1.9 kJ/mol)

isomer                       enthalpy above the lowest of these (kJ/mol)
COC[C@@H]1C=C(B(O)O)C1       229
C=CCOC/C=C\B(O)O             200
C=CO[C@@H](/C=C/C)B(O)O      182
C=C(/C=C\B(O)O)CCO           140
C=C(C)CC(=O)CB(O)O           61
C[C@@H]1CC[C@@H](B(O)O)C1=O  0